Calculated reaction enthalpies from bond strengths (isolated molecules, 298.15 K, bond dissociation enthalpies in kJ/mol, ±2 kJ/mol):

COCNC(=O)C(N)O + methane, C → CC(=O)C(N)O + COCN: ΔH 71.9 kJ/mol
  broken: C-N in COCNC(=O)C(N)O 434.1, C-H in methane, C 438.0
  formed: C-C in CC(=O)C(N)O 372.0, N-H in COCN 428.2

CCc1nc(C(=O)O)c[nH]1 + chloromethane, CCl → methane, C + CC(Cl)c1nc(C(=O)O)c[nH]1: ΔH -22.7 kJ/mol
  broken: H-C in CCc1nc(C(=O)O)c[nH]1 365.1, C-Cl in chloromethane, CCl 349.7
  formed: H-C in methane, C 438.0, C-Cl in CC(Cl)c1nc(C(=O)O)c[nH]1 299.5

CPc1ccc(N)cc1 + water, O → CPO + aniline, Nc1ccccc1: ΔH -14.3 kJ/mol
  broken: P-C in CPc1ccc(N)cc1 358.8, O-H in water, O 496.4
  formed: P-O in CPO 394.0, C-H in aniline, Nc1ccccc1 475.5

COc1ccc(CC(=O)SCN)cc1 + hydrogen sulfide, S → NCS + COc1ccc(CC(=O)S)cc1: ΔH 26.2 kJ/mol
  broken: C-S in COc1ccc(CC(=O)SCN)cc1 298.8, S-H in hydrogen sulfide, S 380.5
  formed: C-S in NCS 288.9, S-H in COc1ccc(CC(=O)S)cc1 364.2

CC1C2CC12 + hydrogen fluoride, F → fluoromethane, CF + C1C2CC12: ΔH 68.6 kJ/mol
  broken: C-C in CC1C2CC12 380.8, F-H in hydrogen fluoride, F 570.3
  formed: C-F in fluoromethane, CF 461.5, C-H in C1C2CC12 421.0

NCCN=CCCc1ccccc1 + hydrogen peroxide, OO → hydroxylamine, NO + OCCN=CCCc1ccccc1: ΔH -95.9 kJ/mol
  broken: N-C in NCCN=CCCc1ccccc1 369.5, O-O in hydrogen peroxide, OO 209.5
  formed: N-O in hydroxylamine, NO 265.9, C-O in OCCN=CCCc1ccccc1 409.0